# Computed reaction enthalpies from bond strengths (isolated molecules, 298.15 K, bond dissociation enthalpies in kJ/mol, ±2 kJ/mol)

COCSCCN + hydrogen chloride, Cl -> NCCl + COCSC: ΔH 12.5 kJ/mol
  broken: C-C in COCSCCN 319.8, Cl-H in hydrogen chloride, Cl 431.1
  formed: C-Cl in NCCl 342.8, C-H in COCSC 395.6

CCN1CCC(OC)CC1 + chlorine, ClCl -> CCN1CCC(OC)CC1Cl + hydrogen chloride, Cl: ΔH -154.2 kJ/mol
  broken: C-H in CCN1CCC(OC)CC1 384.3, Cl-Cl in chlorine, ClCl 242.0
  formed: C-Cl in CCN1CCC(OC)CC1Cl 349.4, H-Cl in hydrogen chloride, Cl 431.1

C=CC=CC + hydrogen, [H][H] -> 1,3-butadiene, C=CC=C + methane, C: ΔH -41.5 kJ/mol
  broken: C-C in C=CC=CC 428.7, H-H in hydrogen, [H][H] 435.4
  formed: C-H in 1,3-butadiene, C=CC=C 467.6, C-H in methane, C 438.0

CC(=O)c1cc2cccc(C3CC3)c2[nH]1 + chlorine, ClCl -> hydrogen chloride, Cl + O=C(CCl)c1cc2cccc(C3CC3)c2[nH]1: ΔH -99.6 kJ/mol
  broken: H-C in CC(=O)c1cc2cccc(C3CC3)c2[nH]1 402.0, Cl-Cl in chlorine, ClCl 242.0
  formed: H-Cl in hydrogen chloride, Cl 431.1, C-Cl in O=C(CCl)c1cc2cccc(C3CC3)c2[nH]1 312.5

COc1ccc(C(C)CN)cc1 + water, O -> methanol, CO + COc1ccc(CCN)cc1: ΔH 67.1 kJ/mol
  broken: C-C in COc1ccc(C(C)CN)cc1 326.8, O-H in water, O 496.4
  formed: C-O in methanol, CO 384.1, C-H in COc1ccc(CCN)cc1 372.0